A distorted molecule, calculated positions (Å) and forces (eV/Å, ±0.009). Atoms in the order of the SMILES, hydrogens last

# C=C=CCCC(=O)O

Energy above the relaxed shape: 1.527 eV

atom x y z Fx Fy Fz
C1 1.375 2.046 -1.767 -0.409 0.408 0.644
C2 1.408 0.841 -1.262 0.574 -1.560 0.090
C3 1.547 -0.408 -0.809 -2.381 2.587 -0.794
C4 0.480 -1.052 0.030 3.995 1.286 2.894
C5 -0.539 -0.148 0.514 -4.577 2.002 -0.457
C6 -1.698 -0.849 1.430 4.895 10.606 -5.719
O7 -1.671 -1.886 1.790 -0.061 -11.724 3.826
O8 -2.560 0.055 1.741 -3.359 0.634 1.944
H9 0.817 2.257 -2.678 0.310 0.020 0.164
H10 1.733 2.865 -1.137 -0.018 -0.093 -0.522
H11 2.339 -0.963 -1.179 1.490 -1.089 -0.378
H12 0.088 -1.902 -0.361 -1.081 -2.487 -1.401
H13 1.089 -1.358 0.932 -0.733 -0.287 -0.582
H14 -1.162 0.248 -0.382 0.906 -0.534 1.182
H15 -0.234 0.818 0.992 0.128 -1.107 -0.127
H16 -3.148 -0.479 2.356 0.322 1.339 -0.764